## Bond dissociation enthalpy by substituent (calculated, gas phase, 298.15 K, ±0.02 eV)

substituent	molecule	product	bond dissociation enthalpy (eV)
2-hydroxyethyl	CC(=O)CCCCCCO	CC(=O)CC[CH]CCCO + [H]	4.136
chloro	CC(=O)CCCCCl	CC(=O)CC[CH]CCl + [H]	4.207
methoxymethyl	COCCCCCC(C)=O	COCC[CH]CCC(C)=O + [H]	4.222
2-oxopropyl	CC(=O)CCCCCC(C)=O	CC(=O)CC[CH]CCC(C)=O + [H]	4.225
acetamido	CC(=O)CCCCNC(C)=O	CC(=O)CC[CH]CNC(C)=O + [H]	4.249
tert-butyl	CC(=O)CCCCC(C)(C)C	CC(=O)CC[CH]CC(C)(C)C + [H]	4.254
acetyl	CC(=O)CCCCC(C)=O	CC(=O)C[CH]CCC(C)=O + [H]	4.272
H	CCCCC(C)=O	C[CH]CCC(C)=O + [H]	4.292
methyl	CCCCCC(C)=O	CC[CH]CCC(C)=O + [H]	4.294
amino	CC(=O)CCCCN	CC(=O)CC[CH]CN + [H]	4.295
isopropyl	CC(=O)CCCCC(C)C	CC(=O)CC[CH]CC(C)C + [H]	4.300
vinyl	C=CCCCCC(C)=O	C=CC[CH]CCC(C)=O + [H]	4.307